## Isomers, computed (isolated molecules, 298.15 K)

### C10H14N4O4S (±1.2 kJ/mol)

isomer: enthalpy above the lowest of these (kJ/mol)
- CC(=O)[C@@H]1C[C@@H]2[C@H](S(C)(=O)=O)[C@]2(Nc2ncno2)N1: 26
- CC(=O)[C@@H]1C[C@H]2[C@@H](S(C)(=O)=O)[C@@]2(Nc2ncno2)N1: 2
- CC(=O)[C@@H]1C[C@@H]2[C@@H](S(C)(=O)=O)[C@]2(Nc2ncno2)N1: 0

### C10H11FOS (±1 kJ/mol)

- CSCO/C=C/c1ccc(F)cc1: 5
- CSCO/C=C\c1ccc(F)cc1: 0

### C6H7NO3S (±2 kJ/mol)

- COC(=O)c1cc(SC)on1: 134
- CS(=O)(=O)c1cncc(O)c1: 45
- CS(=O)(=O)c1ccc(O)cn1: 40
- CS(=O)(=O)c1ccncc1O: 30
- CS(=O)(=O)c1cc(O)ccn1: 30
- CS(=O)(=O)c1cnccc1O: 14
- CS(=O)(=O)c1cccc(O)n1: 4
- CS(=O)(=O)c1ccc(O)nc1: 0